## Computed bond strengths (isolated molecules, 298.15 K, machine-learned potential, ±0.6 kcal/mol)

### CC1CC(C(C)C)CC(N(C)C)C1

bond,radicals formed,bond dissociation enthalpy (kcal/mol)
C-H,[CH2]C1CC(C(C)C)CC(N(C)C)C1 + [H],102.1
C-H,[CH2]C(C)C1CC(C)CC(N(C)C)C1 + [H],101.3
C-H,CC1[CH]C(C(C)C)CC(N(C)C)C1 + [H],99.1
C-H,CC1[CH]C(N(C)C)CC(C(C)C)C1 + [H],98.9
C-H,CC1CC(C(C)C)[CH]C(N(C)C)C1 + [H],97.9
C-H,C[C](C)C1CC(C)CC(N(C)C)C1 + [H],97.1
C-H,C[C]1CC(C(C)C)CC(N(C)C)C1 + [H],97.0
C-H,CC1C[C](C(C)C)CC(N(C)C)C1 + [H],96.7
C-H,CC1C[C](N(C)C)CC(C(C)C)C1 + [H],92.0
C-H,[CH2]N(C)C1CC(C)CC(C(C)C)C1 + [H],91.1
C-C,[CH3] + CC(C)C1C[CH]CC(N(C)C)C1,88.9
C-C,C[CH]C1CC(C)CC(N(C)C)C1 + [CH3],87.0
C-C,CC1C[CH]CC(N(C)C)C1 + C[CH]C,85.4
C-N,CC1C[CH]CC(C(C)C)C1 + C[N]C,77.3
C-N,C[N]C1CC(C)CC(C(C)C)C1 + [CH3],76.6

### CC1CC(C(C)C)c2nnccc21

bond,radicals formed,bond dissociation enthalpy (kcal/mol)
C-H,CC1CC(C(C)C)c2nnc[c]c21 + [H],110.7
C-H,CC1CC(C(C)C)c2nn[c]cc21 + [H],108.3
C-H,[CH2]C1CC(C(C)C)c2nnccc21 + [H],101.8
C-H,[CH2]C(C)C1CC(C)c2ccnnc21 + [H],101.2
C-H,CC1[CH]C(C(C)C)c2nnccc21 + [H],97.5
C-H,C[C](C)C1CC(C)c2ccnnc21 + [H],96.6
C-C,C[CH]C1CC(C)c2ccnnc21 + [CH3],88.0
C-H,CC(C)[C]1CC(C)c2ccnnc21 + [H],86.4
C-H,C[C]1CC(C(C)C)c2nnccc21 + [H],83.2
C-C,CC1C[CH]c2nnccc21 + C[CH]C,77.2
C-C,[CH3] + CC(C)C1C[CH]c2ccnnc21,76.9